Conformers of C#CC/C=C\S[C@H](C=C)C(C)=O (computed, gas phase, atoms numbered as in the SMILES, hydrogens last, ±0.004 eV):

conformer: shape | energy above the lowest (eV)
1: C2-C3-C4-C5 -105°; C4-C5-S6-C7 -148°; C5-S6-C7-C8 59°; S6-C7-C8-C9 110°; S6-C7-C10-C11 -84° | 0.000
2: C2-C3-C4-C5 140°; C4-C5-S6-C7 -147°; C5-S6-C7-C8 -72°; S6-C7-C8-C9 112°; S6-C7-C10-C11 -92° | 0.027
3: C2-C3-C4-C5 144°; C4-C5-S6-C7 -156°; C5-S6-C7-C8 60°; S6-C7-C8-C9 -122°; S6-C7-C10-C11 -90° | 0.031
4: C2-C3-C4-C5 137°; C4-C5-S6-C7 -144°; C5-S6-C7-C8 -175°; S6-C7-C8-C9 -137°; S6-C7-C10-C11 47° | 0.034
5: C2-C3-C4-C5 -107°; C4-C5-S6-C7 -148°; C5-S6-C7-C8 -174°; S6-C7-C8-C9 -137°; S6-C7-C10-C11 50° | 0.059